A distorted molecule, calculated positions (Å), relaxed positions (Å), forces (eV/Å, ±0.009) and work on the way back, half of force times distance (eV). Atoms in the order of the SMILES, hydrogens last

## NC[C@H](CC(=O)O)OC(F)(F)F

N1: at (1.778, -1.085, -1.402); relaxed (1.808, -1.069, -1.431); force (3.088, -0.551, -1.437); work (0.063)
C2: at (1.374, -0.679, -0.104); relaxed (1.360, -0.678, -0.104); force (1.113, 1.327, 0.752); work (-0.007)
C3: at (0.025, -0.053, -0.218); relaxed (-0.018, -0.063, -0.187); force (-0.973, -0.428, 1.312); work (0.043)
C4: at (-0.504, 0.466, 1.145); relaxed (-0.528, 0.434, 1.153); force (-1.581, -1.071, -1.404); work (0.030)
C5: at (0.168, 1.689, 1.567); relaxed (0.177, 1.678, 1.611); force (-0.629, 0.918, 3.033); work (0.059)
O6: at (0.946, 2.365, 0.978); relaxed (0.964, 2.320, 0.966); force (0.463, 0.372, -0.660); work (0.000)
O7: at (-0.220, 2.005, 2.900); relaxed (-0.193, 2.018, 2.860); force (1.189, 1.028, -1.506); work (0.053)
O8: at (-0.846, -1.160, -0.627); relaxed (-0.901, -1.125, -0.635); force (-1.813, 0.726, -0.854); work (0.066)
C9: at (-1.829, -0.767, -1.539); relaxed (-1.825, -0.781, -1.537); force (3.482, -3.738, -1.632); work (0.031)
F10: at (-2.521, 0.205, -1.233); relaxed (-2.608, 0.225, -1.117); force (-2.905, 3.817, 2.349); work (0.301)
F11: at (-1.207, -0.392, -2.671); relaxed (-1.297, -0.388, -2.697); force (0.219, -0.496, -0.650); work (-0.002)
F12: at (-2.656, -1.791, -1.841); relaxed (-2.594, -1.832, -1.766); force (1.001, 0.229, 0.589); work (0.048)
H13: at (2.814, -1.359, -1.448); relaxed (2.775, -1.359, -1.406); force (-2.304, 0.525, 0.155); work (0.048)
H14: at (1.237, -1.829, -1.823); relaxed (1.268, -1.859, -1.762); force (-0.036, 0.066, 0.413); work (0.011)
H15: at (2.058, 0.140, 0.294); relaxed (2.037, 0.082, 0.283); force (-0.631, -0.991, -0.671); work (0.039)
H16: at (1.406, -1.473, 0.631); relaxed (1.319, -1.501, 0.620); force (-0.397, -0.288, 0.445); work (0.019)
H17: at (0.055, 0.738, -0.960); relaxed (-0.010, 0.734, -0.928); force (-0.117, -0.079, -0.159); work (0.001)
H18: at (-1.627, 0.632, 1.092); relaxed (-1.590, 0.668, 1.089); force (1.361, 0.068, -0.010); work (0.026)
H19: at (-0.400, -0.306, 1.899); relaxed (-0.424, -0.337, 1.917); force (0.189, -0.071, 0.167); work (0.000)
H20: at (0.247, 2.870, 3.087); relaxed (0.280, 2.833, 3.073); force (-0.718, -1.364, -0.233); work (0.015)

Sum of the work: 0.846 eV. Energy above the relaxed shape: 0.833 eV